Geometry (computed, gas phase, Å, at the energy minimum)

32
C10H19NO2
H 3.3801 2.8571 -2.5223
H 0.3178 -2.0889 -1.6448
C -1.5284 0.8008 1.0728
H 0.6569 -0.9662 1.7218
H -2.3072 1.4360 1.5007
C -0.7039 0.5525 -1.3714
H 1.5381 -1.9482 -0.3835
H -1.1622 -0.8273 4.1085
C -1.1982 0.0236 3.4274
H -0.2550 0.5660 3.5212
H -0.5324 -2.9937 0.3131
C -1.4162 -0.4232 1.9865
N -0.4934 -1.9877 0.2643
H -0.6069 1.3899 1.1357
H 2.6895 1.7632 -3.7544
C 3.1160 1.8326 -2.7571
C -0.3310 -1.4308 1.6068
C 0.5374 -1.6099 -0.6911
H -2.6035 1.2498 -0.7385
O 2.1497 1.4489 -1.7739
C 0.6021 -0.1039 -0.9009
H -1.0021 0.0978 -2.3195
O 2.0399 -0.5444 -2.7956
H -0.4718 1.5990 -1.5818
C 1.6689 0.2016 -1.9242
C -1.8826 0.5068 -0.3923
H -2.3715 -0.4624 -0.4497
H 0.9147 0.3850 0.0228
H 3.9893 1.1878 -2.7004
H -2.3702 -0.9571 1.9238
H -0.3674 -2.2418 2.3385
H -1.9966 0.6874 3.7577

Structure: COC(=O)[C@H]1CCC[C@H](C)CNC1

11
C3H6OS
O 1.7257 0.3836 -0.1562
H -2.0382 1.2861 -0.3595
S 1.3627 -2.1090 0.6361
C 0.9091 -0.4528 0.1214
H -1.0057 -0.9853 -0.5968
H -0.9777 -0.4763 1.0718
C -0.9567 1.1709 -0.3424
C -0.5861 -0.2386 0.0806
H -0.5678 1.3921 -1.3334
H 2.6748 -1.8735 0.5329
H -0.5401 1.9028 0.3455

Structure: CCC(=O)S